Computed tautomers (gas phase, 298.15 K, ±0.4 kcal/mol)

tautomer A	tautomer B	ΔH (A to B) (kcal/mol)	ΔG (A to B) (kcal/mol)
O=C=C(CS)CC(=O)O	O=C=C(C=C(O)O)CS	20.6	20.9
O=C=C(C[N+](=O)[O-])C1CCC1	O=C=C(C=[N+]([O-])O)C1CCC1	5.7	5.9
O=C=C(Cl)CC(=O)O	O=C=C(Cl)C=C(O)O	22.0	22.1